Computed electron affinities of radicals (isolated molecules, 298.15 K, from a machine-learned potential, ±0.5 kcal/mol)

{"radical": "O=C[CH]C(=O)C(F)(F)F", "anion": "O=C[CH-]C(=O)C(F)(F)F", "electron_affinity_kcal_per_mol": 82.5}
{"radical": "[O]C(=O)c1cncc(C2CC2)c1", "anion": "O=C([O-])c1cncc(C2CC2)c1", "electron_affinity_kcal_per_mol": 88.0}
{"radical": "[CH2]S(=O)(=O)C1(C=C)C(Sc2nsc(SC)n2)CC1C(C)(C)C", "anion": "C=CC1(S([CH2-])(=O)=O)C(Sc2nsc(SC)n2)CC1C(C)(C)C", "electron_affinity_kcal_per_mol": 58.2}
{"radical": "[CH2]C(=O)OCNS(=O)(=O)CBr", "anion": "[CH2-]C(=O)OCNS(=O)(=O)CBr", "electron_affinity_kcal_per_mol": 58.6}
{"radical": "CC(=O)OC[N]S(=O)(=O)CBr", "anion": "CC(=O)OC[N-]S(=O)(=O)CBr", "electron_affinity_kcal_per_mol": 87.6}
{"radical": "CC(=O)OCNS(=O)(=O)[CH]Br", "anion": "CC(=O)OCNS(=O)(=O)[CH-]Br", "electron_affinity_kcal_per_mol": 59.6}